Calculated conformers (isolated molecules, atoms numbered as in the SMILES, hydrogens last, ±0.4 kJ/mol):

**FC(F)(F)O[C@@H]1CCSC[C@@H]2CCOC[C@H]21**

| conformer | shape | relative energy (kJ/mol) |
| --- | --- | --- |
| 1 | F1-C2-O5-C6 177°; C2-O5-C6-C7 -105° | 0.0 |
| 2 | F1-C2-O5-C6 176°; C2-O5-C6-C7 -100° | 5.3 |
| 3 | F1-C2-O5-C6 60°; C2-O5-C6-C7 -113° | 7.6 |
| 4 | F1-C2-O5-C6 83°; C2-O5-C6-C7 -67° | 11.5 |
| 5 | F1-C2-O5-C6 -84°; C2-O5-C6-C7 47° | 13.0 |

**FC(F)(F)O[C@@H]1CCSC[C@H]2CCOC[C@H]21**

| conformer | shape | relative energy (kJ/mol) |
| --- | --- | --- |
| 1 | F1-C2-O5-C6 -62°; C2-O5-C6-C7 -103°; C10 on C11 axial; C6 on C16 equatorial | 0.0 |
| 2 | F1-C2-O5-C6 -63°; C2-O5-C6-C7 -103° | 6.6 |
| 3 | F1-C2-O5-C6 -58°; C2-O5-C6-C7 -121° | 9.3 |
| 4 | F1-C2-O5-C6 -62°; C2-O5-C6-C7 -110° | 9.3 |
| 5 | F1-C2-O5-C6 159°; C2-O5-C6-C7 -159°; C10 on C11 axial; C6 on C16 equatorial | 14.6 |